Bond lengths and angles of O=C(O)c1[nH]cnc1CCl, calculated (gas phase, atoms numbered as in the SMILES, hydrogens last):

bond,length (Å)
O1=C2,1.209
C2-O3,1.343
C2-C4,1.454
C4:N5,1.372
N5:C6,1.348
C6:N7,1.318
N7:C8,1.368
C8-C9,1.481
C9-Cl10,1.795
C8:C4,1.379
O3-H11,0.966
N5-H12,1.006
C6-H13,1.076
C9-H14,1.083
C9-H15,1.084

angle,value (degrees)
O1-C2-O3,123.5
O1-C2-C4,123.4
O3-C2-C4,113.1
C2-C4-N5,119.1
C2-C4-C8,135.5
N5-C4-C8,105.4
C4-N5-C6,107.2
N5-C6-N7,112.0
C6-N7-C8,105.5
N7-C8-C9,121.0
N7-C8-C4,109.9
C9-C8-C4,129.1
C8-C9-Cl10,111.0